Computed bonds broken and formed (gas phase, 298.15 K, bond dissociation enthalpies in kJ/mol, machine-learned potential, ±2 kJ/mol):

OCSc1ncco1 + hydrogen, [H][H] → c1cocn1 + OCS; broken C-S in OCSc1ncco1 406.7, H-H in hydrogen, [H][H] 435.4; formed C-H in c1cocn1 498.5, S-H in OCS 365.5; ΔH 842.1 - 864.0 = -21.9 kJ/mol

OCc1cnncn1 + ammonia, N → NCO + c1cnncn1; broken C-C in OCc1cnncn1 399.7, N-H in ammonia, N 448.6; formed C-N in NCO 368.7, C-H in c1cnncn1 440.6; ΔH 848.3 - 809.3 = 39.0 kJ/mol